Reaction energies (computed, gas phase, 298.15 K, machine-learned potential, ±0.03 eV)

reaction	reaction enthalpy (eV)
CN(C)C=CCC=O + hydroxylamine (NO) ⇌ CN(C)C=CCC=NO + water (O)	-0.553
COC(=O)C(C=O)C=C[Si](C)(C)C + bromine (BrBr) ⇌ COC(=O)C(C=O)C(Br)C(Br)[Si](C)(C)C	-1.192
COC(=O)C(C=O)C=Cc1ccc(C#N)cc1 + water (O) ⇌ COC(=O)C(C=O)C=Cc1ccc(C(N)=O)cc1	-0.737
COC(=O)C=CC(C=O)CN + chlorine (ClCl) ⇌ COC(=O)C=CC(C=O)C(N)Cl + hydrogen chloride (Cl)	-1.426
COC(C=O)C=CB(O)O + water (O) ⇌ COC(C=O)C(O)CB(O)O	-0.507
COC(C=O)C=CC(C)C + methane (C) ⇌ ethane (CC) + CCC=CC(C=O)OC	0.185
COC(C=O)C=CC(N)=O + methane (C) ⇌ CC=CC(N)=O + COCC=O	0.187
COC(C=O)C=CC1CO1 + water (O) ⇌ COC(C=O)CC(O)C1CO1	-0.532
COC(C=O)C=Cc1ccncc1 + hydroxylamine (NO) ⇌ COC(C=Cc1ccncc1)C=NO + water (O)	-0.604
COC=CC(C=O)C1CO1 + water (O) ⇌ COC(O)CC(C=O)C1CO1	-0.714
COC=CC(N)C=O + hydroxylamine (NO) ⇌ COC=CC(N)C=NO + water (O)	-0.540
COC=CCC=O + hydrogen bromide (Br) ⇌ COCC(Br)CC=O	-0.596